Computed positions (pm), relaxed positions (pm), forces (nN, ±0.014) and work on the way back, half of force times distance (zJ), distorted molecules. Atoms in the order of the SMILES, hydrogens last

# Nc1cccc(C[C@H]2CO2)c1

N1: at (-253.8, 113.6, 183.5); relaxed (-251.7, 114.5, 184.4); force (-1.993, 1.238, -0.417); work (-2)
C2: at (-177.0, 106.6, 69.9); relaxed (-174.8, 106.1, 67.9); force (0.020, 0.360, -2.695); work (3)
C3: at (-224.1, 161.6, -54.2); relaxed (-221.6, 160.6, -51.9); force (2.318, -1.666, 2.530); work (7)
C4: at (-145.2, 156.2, -164.2); relaxed (-142.2, 156.6, -165.5); force (2.692, -0.499, -2.287); work (5)
C5: at (-12.9, 95.3, -162.6); relaxed (-15.6, 99.1, -161.7); force (-4.657, 2.481, -0.260); work (11)
C6: at (30.5, 45.4, -45.4); relaxed (32.1, 45.0, -42.7); force (0.787, -1.482, 2.828); work (5)
C7: at (165.6, -20.9, -37.2); relaxed (167.3, -21.2, -36.2); force (0.954, -1.138, 0.188); work (1)
C8: at (157.8, -173.1, -16.3); relaxed (156.1, -170.1, -18.3); force (-1.597, 3.684, -3.839); work (11)
C9: at (254.2, -245.6, 59.1); relaxed (255.8, -246.1, 56.6); force (1.823, -3.885, -0.920); work (4)
O10: at (130.4, -211.5, 113.1); relaxed (128.5, -215.5, 114.6); force (-2.127, -0.747, 2.720); work (6)
C11: at (-51.8, 48.8, 70.5); relaxed (-47.8, 48.8, 71.4); force (1.420, -0.731, 1.143); work (3)
H12: at (-355.0, 120.1, 168.7); relaxed (-350.9, 118.5, 168.0); force (1.329, -0.155, 0.159); work (3)
H13: at (-229.3, 45.4, 250.0); relaxed (-229.0, 44.9, 253.4); force (0.138, -1.090, 1.393); work (3)
H14: at (-318.1, 205.8, -57.5); relaxed (-319.7, 206.2, -55.4); force (-2.428, 1.188, -0.133); work (2)
H15: at (-181.6, 201.4, -257.1); relaxed (-179.4, 199.2, -257.8); force (0.275, -0.409, 0.512); work (1)
H16: at (47.1, 96.1, -249.4); relaxed (45.9, 96.5, -250.8); force (0.780, -0.072, -1.266); work (0)
H17: at (227.4, 17.9, 44.0); relaxed (225.3, 18.6, 47.3); force (-0.320, 0.263, 0.179); work (1)
H18: at (221.6, -1.5, -128.8); relaxed (222.7, -0.8, -128.0); force (-0.121, -0.022, -0.166); work (0)
H19: at (101.5, -220.7, -97.4); relaxed (98.8, -222.3, -94.3); force (0.124, -0.400, 0.677); work (1)
H20: at (268.0, -354.1, 36.5); relaxed (271.7, -350.8, 34.5); force (-0.142, 1.557, 0.455); work (2)
H21: at (338.6, -197.1, 99.6); relaxed (339.5, -193.4, 100.5); force (1.274, 0.869, 0.733); work (3)
H22: at (-12.7, 4.4, 165.4); relaxed (-10.9, 5.6, 163.6); force (-0.549, 0.658, -1.529); work (1)

Sum of the work: 69 zJ. Energy above the relaxed shape: 69 zJ

# CCC[C@H](CN)[C@@H]1CO1

C1: at (38.2, 2.5, 322.4); relaxed (38.2, 2.5, 322.4); force (0.023, 0.020, 0.033); work (0)
C2: at (-17.3, 33.0, 184.1); relaxed (-17.3, 33.0, 184.1); force (0.009, -0.042, -0.021); work (0)
C3: at (42.0, -58.6, 77.6); relaxed (42.0, -58.6, 77.6); force (-0.028, 0.019, 0.010); work (0)
C4: at (-15.6, -39.5, -62.8); relaxed (-15.6, -39.5, -62.8); force (0.056, -0.002, 0.072); work (0)
C5: at (40.4, -146.1, -157.6); relaxed (40.4, -146.1, -157.6); force (-2.007, -0.842, -0.900); work (0)
N6: at (-27.4, -153.4, -291.4); relaxed (-15.5, -150.6, -292.0); force (15.448, 5.712, -0.278); work (100)
C7: at (15.6, 98.3, -114.0); relaxed (15.6, 98.3, -114.0); force (-0.009, 0.022, -0.041); work (0)
C8: at (-76.4, 210.9, -100.4); relaxed (-76.4, 210.9, -100.4); force (0.061, 0.026, -0.033); work (0)
O9: at (-60.4, 145.3, -226.4); relaxed (-60.4, 145.3, -226.4); force (0.020, 0.025, 0.044); work (0)
H10: at (17.3, -100.7, 350.8); relaxed (17.3, -100.7, 350.8); force (-0.004, 0.001, -0.002); work (0)
H11: at (146.4, 16.1, 324.5); relaxed (146.4, 16.1, 324.5); force (-0.017, -0.009, 0.003); work (0)
H12: at (-5.1, 67.6, 398.2); relaxed (-5.1, 67.6, 398.2); force (0.002, -0.006, -0.014); work (0)
H13: at (3.0, 137.2, 158.8); relaxed (3.0, 137.2, 158.8); force (0.003, 0.033, -0.007); work (0)
H14: at (-126.0, 21.8, 184.5); relaxed (-126.0, 21.8, 184.5); force (0.008, -0.007, 0.000); work (0)
H15: at (150.5, -44.4, 74.0); relaxed (150.5, -44.4, 74.0); force (0.021, 0.002, 0.010); work (0)
H16: at (26.0, -162.5, 107.5); relaxed (26.0, -162.5, 107.5); force (0.002, 0.009, -0.002); work (0)
H17: at (-124.6, -50.0, -58.9); relaxed (-124.6, -50.0, -58.9); force (0.048, -0.009, -0.001); work (0)
H18: at (148.6, -131.4, -166.2); relaxed (148.6, -131.4, -166.2); force (-0.263, -0.012, -0.689); work (0)
H19: at (26.5, -244.3, -112.0); relaxed (26.5, -244.3, -112.0); force (0.126, 0.018, 0.217); work (0)
H20: at (-11.5, -58.7, -334.3); relaxed (-11.5, -58.7, -334.3); force (-1.244, -2.504, 0.533); work (0)
H21: at (-114.0, -173.7, -287.0); relaxed (-114.0, -173.7, -287.0); force (-12.188, -2.433, 1.032); work (0)
H22: at (121.7, 121.3, -121.9); relaxed (121.7, 121.3, -121.9); force (-0.017, -0.001, 0.013); work (0)
H23: at (-172.1, 194.7, -52.6); relaxed (-172.1, 194.7, -52.6); force (-0.035, -0.012, 0.009); work (0)
H24: at (-37.6, 311.9, -96.4); relaxed (-37.6, 311.9, -96.4); force (-0.013, -0.012, 0.008); work (0)

Sum of the work: 100 zJ. Energy above the relaxed shape: 89 zJ

# CC(=O)C[C@H](O)COS(C)(=O)=O

C1: at (-146.6, 227.2, -2.3); relaxed (-146.6, 227.2, -2.3); force (0.003, 0.040, -0.012); work (0)
C2: at (-68.9, 122.0, 71.1); relaxed (-68.9, 122.0, 71.1); force (0.061, -0.013, -0.022); work (0)
O3: at (46.5, 140.1, 105.7); relaxed (46.5, 140.1, 105.7); force (-0.037, 0.011, -0.002); work (0)
C4: at (-144.5, -5.1, 103.3); relaxed (-144.5, -5.1, 103.3); force (0.223, -0.189, -0.352); work (0)
C5: at (-61.3, -125.6, 147.0); relaxed (-61.3, -125.6, 147.0); force (0.783, -1.355, 0.055); work (0)
O6: at (27.5, -93.8, 251.6); relaxed (27.5, -93.8, 251.6); force (-0.047, 0.172, 0.188); work (0)
C7: at (14.0, -205.6, 37.7); relaxed (10.2, -198.5, 34.5); force (-4.786, 7.589, -4.067); work (43)
O8: at (117.5, -117.7, -19.7); relaxed (117.5, -117.7, -19.7); force (0.170, -0.746, 0.557); work (0)
S9: at (101.9, -68.5, -168.4); relaxed (101.9, -68.5, -168.4); force (-0.080, -0.380, 0.264); work (0)
C10: at (227.6, 53.3, -164.9); relaxed (227.6, 53.3, -164.9); force (0.003, 0.007, 0.024); work (0)
O11: at (136.8, -173.2, -258.4); relaxed (136.8, -173.2, -258.4); force (-0.010, 0.022, -0.050); work (0)
O12: at (-26.1, -6.1, -183.2); relaxed (-26.1, -6.1, -183.2); force (-0.069, 0.036, -0.036); work (0)
H13: at (-90.5, 320.2, -4.6); relaxed (-90.5, 320.2, -4.6); force (-0.017, -0.030, 0.008); work (0)
H14: at (-243.5, 242.8, 45.1); relaxed (-243.5, 242.8, 45.1); force (-0.004, 0.001, 0.009); work (0)
H15: at (-164.4, 192.0, -103.8); relaxed (-164.4, 192.0, -103.8); force (0.006, -0.004, -0.005); work (0)
H16: at (-207.2, -30.5, 17.7); relaxed (-207.2, -30.5, 17.7); force (0.004, 0.010, 0.010); work (0)
H17: at (-212.1, 21.1, 185.3); relaxed (-212.1, 21.1, 185.3); force (0.046, -0.090, 0.007); work (0)
H18: at (-130.8, -199.7, 187.7); relaxed (-130.8, -199.7, 187.7); force (-0.089, 0.091, 0.124); work (0)
H19: at (75.5, -15.2, 222.5); relaxed (75.5, -15.2, 222.5); force (0.000, -0.022, -0.008); work (0)
H20: at (-59.2, -226.6, -44.7); relaxed (-59.2, -226.6, -44.7); force (1.059, -0.424, 1.163); work (0)
H21: at (58.2, -287.4, 74.3); relaxed (58.2, -287.4, 74.3); force (2.794, -4.726, 2.121); work (0)
H22: at (229.4, 98.2, -263.9); relaxed (229.4, 98.2, -263.9); force (-0.015, -0.012, 0.019); work (0)
H23: at (322.1, 4.5, -143.3); relaxed (322.1, 4.5, -143.3); force (-0.009, -0.002, -0.004); work (0)
H24: at (202.0, 126.3, -88.6); relaxed (202.0, 126.3, -88.6); force (0.007, 0.011, 0.006); work (0)

Sum of the work: 43 zJ. Energy above the relaxed shape: 40 zJ

# CC(=O)C/C=N\OC(=O)CC1CCC1

C1: at (77.9, 569.2, -82.5); relaxed (83.3, 573.7, -82.6); force (11.470, 9.130, -2.368); work (52)
C2: at (58.2, 474.8, 9.7); relaxed (59.2, 473.0, 26.4); force (-1.230, -5.711, 20.088); work (172)
O3: at (60.7, 512.2, 140.3); relaxed (65.9, 501.9, 143.8); force (-0.110, -3.246, -9.002); work (1)
C4: at (22.3, 327.3, -17.6); relaxed (26.4, 332.3, -19.6); force (2.667, 1.146, -4.892); work (13)
C5: at (16.1, 230.2, 98.3); relaxed (13.3, 235.8, 93.3); force (-2.317, -3.863, -10.571); work (19)
N6: at (-15.3, 105.0, 90.9); relaxed (-10.2, 110.9, 82.6); force (1.556, 2.571, -2.878); work (23)
O7: at (-20.8, 73.6, -59.1); relaxed (-22.8, 77.1, -54.3); force (0.155, -0.179, 4.445); work (10)
C8: at (-40.8, -59.0, -69.7); relaxed (-48.2, -56.2, -76.7); force (-4.606, -0.476, -11.549); work (57)
O9: at (-61.2, -93.1, -194.1); relaxed (-61.5, -89.4, -191.0); force (1.984, 1.183, 8.520); work (15)
C10: at (-54.8, -145.9, 50.5); relaxed (-56.8, -147.6, 42.3); force (-20.855, -3.953, -9.764); work (64)
C11: at (-69.2, -292.2, -4.9); relaxed (-76.7, -291.3, 0.2); force (-10.612, 5.611, 7.201); work (61)
C12: at (33.4, -361.5, -60.3); relaxed (39.9, -366.0, -68.1); force (10.960, -2.947, -12.246); work (90)
C13: at (0.3, -490.9, 2.9); relaxed (-0.7, -492.0, 11.4); force (5.815, -2.334, 5.381); work (21)
C14: at (-70.1, -406.7, 101.8); relaxed (-74.9, -399.6, 110.4); force (-5.202, 2.154, 8.283); work (56)
H15: at (177.1, 549.1, -145.5); relaxed (172.6, 545.9, -138.7); force (-3.574, 0.343, 1.491); work (13)
H16: at (100.7, 674.0, -25.6); relaxed (96.4, 672.4, -39.5); force (-1.755, -3.981, -2.723); work (26)
H17: at (-3.5, 558.5, -137.1); relaxed (0.1, 574.0, -153.0); force (-5.752, 1.241, -5.713); work (45)
H18: at (106.4, 300.5, -97.9); relaxed (102.4, 298.1, -90.3); force (-2.744, -0.209, 2.589); work (16)
H19: at (-71.0, 327.9, -81.1); relaxed (-66.2, 334.8, -77.8); force (1.247, -0.509, 1.199); work (3)
H20: at (28.1, 267.6, 184.9); relaxed (24.3, 271.5, 194.8); force (1.241, 3.943, 10.240); work (56)
H21: at (28.3, -135.9, 76.7); relaxed (34.1, -136.4, 101.6); force (19.423, 2.024, 10.401); work (185)
H22: at (-152.0, -113.8, 107.0); relaxed (-137.8, -112.6, 106.7); force (3.966, -0.838, -0.773); work (28)
H23: at (-167.4, -296.0, -55.6); relaxed (-166.5, -300.8, -60.7); force (1.093, -0.162, -0.416); work (2)
H24: at (38.6, -369.7, -175.9); relaxed (40.0, -370.4, -176.7); force (-0.374, 0.680, 2.405); work (-1)
H25: at (134.5, -317.9, -41.2); relaxed (135.9, -327.0, -33.7); force (-0.948, -0.947, 0.809); work (7)
H26: at (84.5, -557.0, 50.0); relaxed (78.4, -555.4, 50.7); force (-2.253, 1.743, -1.886); work (8)
H27: at (-66.6, -549.6, -46.6); relaxed (-70.6, -553.5, -45.2); force (-2.502, -2.474, -2.857); work (8)
H28: at (-172.1, -437.8, 161.3); relaxed (-170.2, -432.9, 151.0); force (3.159, 0.694, -3.181); work (21)
H29: at (-12.4, -375.5, 195.0); relaxed (-9.5, -369.9, 192.5); force (0.100, -0.639, -2.237); work (1)

Sum of the work: 1070 zJ. Energy above the relaxed shape: 1049 zJ